**Reaction energies (computed, isolated molecules, 298.15 K, ±0.6 kcal/mol)**

reaction: type, ΔH (kcal/mol)
- CC(Cl)c1ccc(N)[nH]1 + Cl (hydrogen chloride) = CCc1ccc(N)[nH]1 + ClCl (chlorine): reverse of the chlorination of a saturated carbon, 31.4